## Conformers of CN[C@@H]1CC[C@H](C#N)[C@](C)(C#N)NC1, calculated (gas phase, atoms numbered as in the SMILES, hydrogens last, ±0.4 kJ/mol)

{"conformer": "1", "shape": "C1-N2-C3-C4 -154°", "relative_energy_kj_per_mol": 0.0}
{"conformer": "2", "shape": "C1-N2-C3-C4 -75°", "relative_energy_kj_per_mol": 4.4}
{"conformer": "3", "shape": "C1-N2-C3-C4 -156°", "relative_energy_kj_per_mol": 4.6}
{"conformer": "4", "shape": "C1-N2-C3-C4 -57°", "relative_energy_kj_per_mol": 4.8}
{"conformer": "5", "shape": "C1-N2-C3-C4 -82°", "relative_energy_kj_per_mol": 7.0}